**Reaction enthalpies from bond strengths (calculated, isolated molecules, 298.15 K, bond dissociation enthalpies in kcal/mol, ±0.5 kcal/mol)**

CN(C)C=C(O)CP(C)C + [H][H] (hydrogen) -> CN(C)C=CO + CP(C)C
Broken: C-C in CN(C)C=C(O)CP(C)C 101.6, H-H in [H][H] (hydrogen) 104.1
Formed: C-H in CN(C)C=CO 112.8, C-H in CP(C)C 97.4
ΔH = 205.7 - 210.2 = -4.5 kcal/mol

CP(C)C1C(=O)NC(=O)C1c1ccc(N)cc1 + N (ammonia) -> NN (hydrazine) + CP(C)C1C(=O)NC(=O)C1c1ccccc1
Broken: N-C in CP(C)C1C(=O)NC(=O)C1c1ccc(N)cc1 104.7, N-H in N (ammonia) 107.2
Formed: N-N in NN (hydrazine) 65.4, C-H in CP(C)C1C(=O)NC(=O)C1c1ccccc1 113.1
ΔH = 211.9 - 178.5 = 33.4 kcal/mol

CCc1cccc(CN)n1 + BrBr (bromine) -> CCc1cccc(Br)n1 + NCBr
Broken: C-C in CCc1cccc(CN)n1 91.9, Br-Br in BrBr (bromine) 46.0
Formed: C-Br in CCc1cccc(Br)n1 77.6, C-Br in NCBr 68.1
ΔH = 137.9 - 145.7 = -7.8 kcal/mol

[N-]=[N+]=NC(=O)C[N+](=O)[O-] + C (methane) -> CC[N+](=O)[O-] + [N-]=[N+]=NC=O
Broken: C-C in [N-]=[N+]=NC(=O)C[N+](=O)[O-] 83.6, C-H in C (methane) 104.7
Formed: C-C in CC[N+](=O)[O-] 91.1, C-H in [N-]=[N+]=NC=O 94.9
ΔH = 188.3 - 186.0 = 2.3 kcal/mol